Molecules relaxed and distorted: calculated positions (Å); atoms in the order of the SMILES, hydrogens last

COP(=O)(OC)O[C@H]1CCC[C@H](C(=O)O)C1:

2526 meV higher:
33
positions
C -2.756 -2.652 1.410
O -1.610 -1.882 1.009
P -1.738 -1.272 -0.415
O -2.991 -0.458 -0.692
O -1.547 -2.410 -1.408
C -1.733 -2.259 -2.784
O -0.474 -0.313 -0.633
C -0.521 1.111 -0.165
C -0.526 1.309 1.293
C 0.669 0.806 1.971
C 1.991 1.358 1.415
C 1.955 1.002 -0.151
C 3.311 1.646 -0.735
O 3.388 2.562 -1.372
O 4.432 0.990 -0.353
C 0.838 1.620 -0.812
H -2.855 -3.652 0.825
H -2.471 -2.922 2.432
H -3.704 -2.084 1.380
H -1.737 -3.187 -3.400
H -2.731 -1.741 -3.021
H -0.975 -1.490 -3.178
H -1.325 1.476 -0.728
H -1.453 0.773 1.659
H -0.679 2.351 1.418
H 0.782 -0.378 1.892
H 0.676 0.932 3.012
H 2.832 0.865 1.889
H 2.007 2.399 1.580
H 2.117 0.030 -0.336
H 5.203 1.424 -0.647
H 0.763 2.763 -0.796
H 0.832 1.491 -1.840

Relaxed:
33
positions
C -2.729 -2.678 1.443
O -1.634 -1.883 0.966
P -1.785 -1.192 -0.437
O -3.022 -0.449 -0.655
O -1.539 -2.400 -1.417
C -1.760 -2.182 -2.816
O -0.464 -0.355 -0.556
C -0.464 1.064 -0.237
C -0.534 1.266 1.268
C 0.695 0.700 1.968
C 1.975 1.292 1.391
C 2.044 1.050 -0.124
C 3.304 1.651 -0.683
O 3.373 2.631 -1.379
O 4.400 0.967 -0.291
C 0.816 1.623 -0.823
H -2.807 -3.591 0.856
H -2.506 -2.921 2.476
H -3.657 -2.113 1.380
H -1.690 -3.153 -3.294
H -2.744 -1.749 -2.978
H -0.991 -1.520 -3.214
H -1.334 1.506 -0.720
H -1.449 0.817 1.656
H -0.605 2.343 1.448
H 0.707 -0.385 1.850
H 0.640 0.906 3.038
H 2.853 0.862 1.873
H 1.996 2.371 1.575
H 2.093 -0.028 -0.292
H 5.157 1.432 -0.671
H 0.809 2.708 -0.707
H 0.853 1.415 -1.891

C=C(Br)/C=C\[N+](=O)[O-]:

911 meV higher:
12
positions
C 0.080 1.559 1.046
C 0.449 1.171 -0.162
Br 0.443 2.374 -1.694
C 0.929 -0.258 -0.596
C 0.185 -1.311 -0.411
N -1.121 -1.331 0.144
O -1.298 -2.314 0.734
O -1.965 -0.577 -0.215
H -0.278 2.584 1.181
H 0.048 0.734 1.769
H 1.852 -0.264 -1.047
H 0.578 -2.374 -0.720

Relaxed:
12
positions
C 0.095 1.527 1.001
C 0.435 1.150 -0.227
Br 0.461 2.388 -1.658
C 0.878 -0.192 -0.616
C 0.206 -1.330 -0.465
N -1.142 -1.404 0.085
O -1.353 -2.360 0.820
O -1.957 -0.550 -0.223
H -0.199 2.541 1.221
H 0.106 0.802 1.803
H 1.863 -0.267 -1.058
H 0.606 -2.306 -0.685